# Electron affinities of radicals, calculated (gas phase, 298.15 K, ±2 kJ/mol)

radical                          anion                             electron affinity (kJ/mol)
CS(=O)[CH]CCC1CC1                CS(=O)[CH-]CCC1CC1                151
CS(=O)[CH]CCC=O                  CS(=O)[CH-]CCC=O                  164
[CH2]S(=O)CCCC1CC1               [CH2-]S(=O)CCCC1CC1               171
[CH2]S(=O)CCCC=O                 [CH2-]S(=O)CCCC=O                 188
CS(=O)[CH]CCc1ccc(C(F)(F)F)cc1   CS(=O)[CH-]CCc1ccc(C(F)(F)F)cc1   189
[CH2]S(=O)CCCBr                  [CH2-]S(=O)CCCBr                  190
CS(=O)[CH]CCB(O)O                CS(=O)[CH-]CCB(O)O                192
CS(=O)[CH]CCBr                   CS(=O)[CH-]CCBr                   192
[CH2]S(=O)CCCc1ccc(C(F)(F)F)cc1  [CH2-]S(=O)CCCc1ccc(C(F)(F)F)cc1  200
[CH2]S(=O)CCCB(O)O               [CH2-]S(=O)CCCB(O)O               217
CS(=O)CC[CH]C=O                  CS(=O)CC[CH-]C=O                  222
[CH2]S(=O)(=O)OCCCCc1ccccc1      [CH2-]S(=O)(=O)OCCCCc1ccccc1      242
CS(=O)CCCB([O])O                 CS(=O)CCCB([O-])O                 327